Bond strengths (computed, gas phase, 298.15 K, from a machine-learned potential, ±0.5 kcal/mol)

C=CCC1CCC=C1c1ccc(Cl)cc1:

bond: radicals formed | bond dissociation enthalpy (kcal/mol)
C-C: [CH2]C=C (allyl radical) + Clc1ccc(C2=CCC[CH]2)cc1 | 60.4
C-H: C=CCC1C[CH]C=C1c1ccc(Cl)cc1 + [H] (hydrogen atom) | 79.4
C-H: C=CC[C]1CCC=C1c1ccc(Cl)cc1 + [H] (hydrogen atom) | 84.6
C-H: C=C[CH]C1CCC=C1c1ccc(Cl)cc1 + [H] (hydrogen atom) | 85.2
C-H: C=CCC1[CH]CC=C1c1ccc(Cl)cc1 + [H] (hydrogen atom) | 96.8
C-Cl: C=CCC1CCC=C1c1cc[c]cc1 + [Cl] (chlorine atom) | 97.3
C-C: [CH]=C (vinyl radical) + [CH2]C1CCC=C1c1ccc(Cl)cc1 | 100.8
C-H: C=[C]CC1CCC=C1c1ccc(Cl)cc1 + [H] (hydrogen atom) | 107.5
C-H: [CH]=CCC1CCC=C1c1ccc(Cl)cc1 + [H] (hydrogen atom) | 111.0
C-H: C=CCC1CCC=C1c1[c]cc(Cl)cc1 + [H] (hydrogen atom) | 112.1
C-H: C=CCC1CC[C]=C1c1ccc(Cl)cc1 + [H] (hydrogen atom) | 112.9
C-H: C=CCC1CCC=C1c1c[c]c(Cl)cc1 + [H] (hydrogen atom) | 114.2
C-C: C=CCC1[C]=CCC1 + Clc1cc[c]cc1 | 121.4

OB(O)c1cnccn1:

C-H: OB(O)c1cn[c]cn1 + [H] (hydrogen atom) | 99.8
C-H: OB(O)c1cnc[c]n1 + [H] (hydrogen atom) | 100.2
C-H: OB(O)c1[c]nccn1 + [H] (hydrogen atom) | 101.1
C-B: O[B]O + [c]1cnccn1 | 107.8
O-H: [O]B(O)c1cnccn1 + [H] (hydrogen atom) | 113.0
B-O: [OH] (hydroxyl radical) + O[B]c1cnccn1 | 144.7

CC(C)(C)C(N)C(=O)NCS:

C-S: [CH2]NC(=O)C(N)C(C)(C)C + [SH] (sulfanyl radical) | 68.8
C-C: C[C](C)C (tert-butyl radical) + N[CH]C(=O)NCS | 73.0
C-N: CC(C)(C)[CH]C(=O)NCS + [NH2] (amino radical) | 82.4
C-C: CC(C)(C)[CH]N + O=[C]NCS | 83.5
C-C: [CH3] (methyl radical) + C[C](C)C(N)C(=O)NCS | 85.2
C-H: CC(C)(C)[C](N)C(=O)NCS + [H] (hydrogen atom) | 85.4
S-H: CC(C)(C)C(N)C(=O)NC[S] + [H] (hydrogen atom) | 88.4
C-H: CC(C)(C)C(N)C(=O)N[CH]S + [H] (hydrogen atom) | 91.9
C-N: CC(C)(C)C(N)C([NH])=O + [CH2]S | 92.1
C-N: CC(C)(C)C(N)[C]=O + [NH]CS | 97.4
N-H: CC(C)(C)C([NH])C(=O)NCS + [H] (hydrogen atom) | 100.2
C-H: [CH2]C(C)(C)C(N)C(=O)NCS + [H] (hydrogen atom) | 102.7
N-H: CC(C)(C)C(N)C(=O)[N]CS + [H] (hydrogen atom) | 108.9

CCOC(=O)NCC(=O)OC:

C-H: CCOC(=O)N[CH]C(=O)OC + [H] (hydrogen atom) | 83.8
C-C: [CH2]NC(=O)OCC + CO[C]=O | 87.2
C-O: CCOC(=O)NCC([O])=O + [CH3] (methyl radical) | 89.2
C-O: [CH2]C (ethyl radical) + COC(=O)CNC([O])=O | 89.9
C-C: [CH3] (methyl radical) + [CH2]OC(=O)NCC(=O)OC | 90.0
C-N: CCOC([NH])=O + [CH2]C(=O)OC | 92.0
C-H: C[CH]OC(=O)NCC(=O)OC + [H] (hydrogen atom) | 97.7
C-O: CC[O] + COC(=O)CN[C]=O | 99.7
C-H: [CH2]OC(=O)CNC(=O)OCC + [H] (hydrogen atom) | 99.9
C-O: CCOC(=O)NC[C]=O + C[O] (methoxy radical) | 101.1
C-N: CCO[C]=O + COC(=O)C[NH] | 101.3
C-H: [CH2]COC(=O)NCC(=O)OC + [H] (hydrogen atom) | 102.9
N-H: CCOC(=O)[N]CC(=O)OC + [H] (hydrogen atom) | 109.9

C#Cc1c[nH]c(-c2ccccc2)n1:

N-H: C#CC1=C[N]C(c2ccccc2)=N1 + [H] (hydrogen atom) | 86.9
C-H: C#Cc1c[nH]c(-c2[c]cccc2)n1 + [H] (hydrogen atom) | 111.3
C-H: C#Cc1c[nH]c(-c2c[c]ccc2)n1 + [H] (hydrogen atom) | 112.8
C-H: C#Cc1c[nH]c(-c2cc[c]cc2)n1 + [H] (hydrogen atom) | 113.1
C-H: C#Cc1[c][nH]c(-c2ccccc2)n1 + [H] (hydrogen atom) | 121.0
C-C: C#Cc1c[nH][c]n1 + [c]1ccccc1 (phenyl radical) | 125.0
C-H: [C]#Cc1c[nH]c(-c2ccccc2)n1 + [H] (hydrogen atom) | 127.9
C-C: [C]#C + [c]1c[nH]c(-c2ccccc2)n1 | 144.3

CC(C)CC(=O)OCN(C)C:

C-N: C[N]COC(=O)CC(C)C + [CH3] (methyl radical) | 81.7
C-N: [CH2]OC(=O)CC(C)C + C[N]C | 83.7
C-C: C[CH]C (isopropyl radical) + [CH2]C(=O)OCN(C)C | 84.9
C-O: CC(C)CC([O])=O + [CH2]N(C)C | 85.4
C-C: [CH3] (methyl radical) + C[CH]CC(=O)OCN(C)C | 89.3
C-C: [CH2]C(C)C + CN(C)CO[C]=O | 92.2
C-H: [CH2]N(C)COC(=O)CC(C)C + [H] (hydrogen atom) | 93.6
C-H: CC(C)[CH]C(=O)OCN(C)C + [H] (hydrogen atom) | 95.0
C-H: CC(C)CC(=O)O[CH]N(C)C + [H] (hydrogen atom) | 96.3
C-H: C[C](C)CC(=O)OCN(C)C + [H] (hydrogen atom) | 97.4
C-O: CC(C)C[C]=O + CN(C)C[O] | 100.0
C-H: [CH2]C(C)CC(=O)OCN(C)C + [H] (hydrogen atom) | 101.8